## Computed conformers (isolated molecules, atoms numbered as in the SMILES, hydrogens last, from a machine-learned potential, ±0.1 kcal/mol)

### CCn1cnc(SC)n1

conformer: shape | energy above the lowest (kcal/mol)
- 1: C1-C2-N3-C4 111°; N5-C6-S7-C8 -180° | 0.00
- 2: C1-C2-N3-C4 111°; N5-C6-S7-C8 -4° | 0.22

### CCn1cnc2c1NC[C@@H]2[N+](=O)[O-]

- 1: C1-C2-N3-C4 110°; C9-C10-N11-O12 132° | 0.00
- 2: C1-C2-N3-C4 -105°; C9-C10-N11-O12 133° | 0.02
- 3: C1-C2-N3-C4 -105°; C9-C10-N11-O12 136° | 2.03

### CCn1cncc1OCCC(F)(F)F

- 1: C1-C2-N3-C4 99°; C6-C7-O8-C9 -4°; C7-O8-C9-C10 -179°; O8-C9-C10-C11 71°; C9-C10-C11-F12 174° | 0.00
- 2: C1-C2-N3-C4 96°; C6-C7-O8-C9 2°; C7-O8-C9-C10 179°; O8-C9-C10-C11 180°; C9-C10-C11-F12 180° | 0.13
- 3: C1-C2-N3-C4 98°; C6-C7-O8-C9 -4°; C7-O8-C9-C10 -76°; O8-C9-C10-C11 -71°; C9-C10-C11-F12 -55° | 0.27
- 4: C1-C2-N3-C4 102°; C6-C7-O8-C9 18°; C7-O8-C9-C10 72°; O8-C9-C10-C11 66°; C9-C10-C11-F12 -68° | 0.39
- 5: C1-C2-N3-C4 99°; C6-C7-O8-C9 6°; C7-O8-C9-C10 78°; O8-C9-C10-C11 -179°; C9-C10-C11-F12 61° | 0.51

### CCn1nc(CCc2cn(CF)nn2)cc1F

- 1: C1-C2-N3-N4 -80°; N4-C5-C6-C7 -89°; C5-C6-C7-C8 -59°; C6-C7-C8-C9 115°; C9-N10-C11-F12 78° | 0.00
- 2: C1-C2-N3-N4 73°; N4-C5-C6-C7 90°; C5-C6-C7-C8 61°; C6-C7-C8-C9 -116°; C9-N10-C11-F12 77° | 0.03
- 3: C1-C2-N3-N4 76°; N4-C5-C6-C7 -87°; C5-C6-C7-C8 -58°; C6-C7-C8-C9 116°; C9-N10-C11-F12 78° | 0.08
- 4: C1-C2-N3-N4 80°; N4-C5-C6-C7 95°; C5-C6-C7-C8 178°; C6-C7-C8-C9 110°; C9-N10-C11-F12 -78° | 1.00
- 5: C1-C2-N3-N4 72°; N4-C5-C6-C7 85°; C5-C6-C7-C8 179°; C6-C7-C8-C9 104°; C9-N10-C11-F12 76° | 1.05

### CCn1nc(COc2cnc([N+](=O)[O-])nn2)nc1C(N)=O

- 1: C1-C2-N3-N4 92°; N4-C5-C6-O7 98°; C5-C6-O7-C8 178°; C6-O7-C8-C9 -180°; N10-C11-N12-O13 -139° | 0.00
- 2: C1-C2-N3-N4 -93°; N4-C5-C6-O7 107°; C5-C6-O7-C8 178°; C6-O7-C8-C9 -179°; N10-C11-N12-O13 -45° | 0.00
- 3: C1-C2-N3-N4 91°; N4-C5-C6-O7 -151°; C5-C6-O7-C8 64°; C6-O7-C8-C9 -173°; N10-C11-N12-O13 139° | 0.13
- 4: C1-C2-N3-N4 94°; N4-C5-C6-O7 154°; C5-C6-O7-C8 -65°; C6-O7-C8-C9 172°; N10-C11-N12-O13 43° | 0.29
- 5: C1-C2-N3-N4 90°; N4-C5-C6-O7 0°; C5-C6-O7-C8 73°; C6-O7-C8-C9 -173°; N10-C11-N12-O13 2° | 0.42

### CCn1nc(OC(F)(F)F)c(C(C)(C)P(C)C)n1

- 1: C1-C2-N3-N4 90°; N4-C5-O6-C7 67°; C5-O6-C7-F8 50°; C5-C11-C12-C13 33°; C11-C12-P15-C16 46° | 0.00
- 2: C1-C2-N3-N4 -81°; N4-C5-O6-C7 27°; C5-O6-C7-F8 -72°; C5-C11-C12-C13 -154°; C11-C12-P15-C16 55° | 0.14
- 3: C1-C2-N3-N4 84°; N4-C5-O6-C7 17°; C5-O6-C7-F8 55°; C5-C11-C12-C13 -155°; C11-C12-P15-C16 56° | 0.31
- 4: C1-C2-N3-N4 -80°; N4-C5-O6-C7 49°; C5-O6-C7-F8 165°; C5-C11-C12-C13 -169°; C11-C12-P15-C16 169° | 1.64